Effects of one substituent, computed (isolated molecules, 298.15 K, ±0.5 kcal/mol):

Bond dissociation enthalpy

substituent: molecule, product, bond dissociation enthalpy (kcal/mol)
amino: NCC(O)CC(F)(F)F, NC[C](O)CC(F)(F)F + [H], 93.0
isopropyl: CC(C)CC(O)CC(F)(F)F, CC(C)C[C](O)CC(F)(F)F + [H], 93.3
acetyl: CC(=O)CC(O)CC(F)(F)F, CC(=O)C[C](O)CC(F)(F)F + [H], 93.2
nitro: O=[N+]([O-])CC(O)CC(F)(F)F, O=[N+]([O-])C[C](O)CC(F)(F)F + [H], 92.8
fluoro: OC(CF)CC(F)(F)F, O[C](CF)CC(F)(F)F + [H], 93.9

4-aminophenyl: Nc1ccc(C2C=CC2)cc1, Nc1ccc(C2[CH]C=C2)cc1 + [H], 90.7
chloro: ClC1C=CC1, ClC1[CH]C=C1 + [H], 91.4
silyl: [SiH3]C1C=CC1, [SiH3]C1[CH]C=C1 + [H], 90.3
propargyl: C#CCC1C=CC1, C#CCC1[CH]C=C1 + [H], 91.1
difluoromethyl: FC(F)C1C=CC1, FC(F)C1[CH]C=C1 + [H], 91.2

Deprotonation enthalpy

substituent: molecule, product, deprotonation enthalpy (kcal/mol)
formyl: N#CN1CCOC(C=O)C1, N#CN1CCO[C-](C=O)C1, 350.6
methoxycarbonyl: COC(=O)C1CN(C#N)CCO1, COC(=O)[C-]1CN(C#N)CCO1, 358.2
methylsulfonyl: CS(=O)(=O)C1CN(C#N)CCO1, CS(=O)(=O)[C-]1CN(C#N)CCO1, 355.8
carbamoyl: N#CN1CCOC(C(N)=O)C1, N#CN1CCO[C-](C(N)=O)C1, 363.2
cyano: N#CC1CN(C#N)CCO1, N#C[C-]1CN(C#N)CCO1, 357.2